**Reaction energies, computed (isolated molecules, 298.15 K, machine-learned potential, ±0.6 kcal/mol)**

reaction: heat of reaction (kcal/mol)
CS(=O)CC=S + C (methane) → CC=S + CS(C)=O (dimethyl sulfoxide): 1.8
CS(=O)CC=S + ClCl (chlorine) → CS(=O)C(Cl)C=S + Cl (hydrogen chloride): -25.6
CS(=O)CC=S + C (methane) → C=S + CCS(C)=O: 6.8
CS(=O)CC=S + ClCl (chlorine) → O=S(CCl)CC=S + Cl (hydrogen chloride): -24.7
CSc1nnno1 + OO (hydrogen peroxide) → CS(=O)c1nnno1 + O (water): -39.8
CSc1nnno1 + ClCl (chlorine) → ClCSc1nnno1 + Cl (hydrogen chloride): -23.4
CN(C)CP(C)(C)=O + ClCl (chlorine) → CN(C)CP(C)(=O)CCl + Cl (hydrogen chloride): -25.6
CN(C)CP(C)(C)=O + ClCl (chlorine) → CN(CCl)CP(C)(C)=O + Cl (hydrogen chloride): -34.4
CS(=O)(=O)C(O)CC=O + C (methane) → CCC=O (propanal) + CS(=O)(=O)CO: 6.0
CS(=O)(=O)C(O)CC=O + C#N (hydrogen cyanide) → CS(=O)(=O)C(O)CC(O)C#N: -14.1
CS(=O)(=O)C(O)CC=O + C (methane) → CC(O)S(C)(=O)=O + CC=O (acetaldehyde): 1.4
CS(=O)(=O)C(O)CC=O + CO (methanol) → COC(O)CC(O)S(C)(=O)=O: -13.8
CS(=O)(=O)C(O)CC=O + ClCl (chlorine) → O=CCC(O)S(=O)(=O)CCl + Cl (hydrogen chloride): -22.4
CS(=O)(=O)C(O)CC=O → CS(=O)(=O)C(=O)CC=O + [H][H] (hydrogen): 24.6
CS(=O)(=O)C(O)CC=O + CN (methylamine) → CN=CCC(O)S(C)(=O)=O + O (water): -7.7
CS(=O)(=O)C(O)CC=O + NO (hydroxylamine) → CS(=O)(=O)C(O)CC=NO + O (water): -12.7
COc1ccc(C)nc1 + O[N+](=O)[O-] (nitric acid) → COc1cnc(C)cc1[N+](=O)[O-] + O (water): -23.6
COc1ccc(C)nc1 + ClCl (chlorine) → COc1ccc(CCl)nc1 + Cl (hydrogen chloride): -27.1
COc1ccc(C)nc1 + ClCl (chlorine) → COc1cnc(C)c(Cl)c1 + Cl (hydrogen chloride): -29.4
COc1ccc(C)nc1 + ClCl (chlorine) → COc1cnc(C)cc1Cl + Cl (hydrogen chloride): -27.9
COc1ccc(C)nc1 + O[N+](=O)[O-] (nitric acid) → COc1cnc(C)c([N+](=O)[O-])c1 + O (water): -27.6
O=[N+]([O-])c1nc(O)cs1 + 3 [H][H] (hydrogen) → Nc1nc(O)cs1 + 2 O (water): -119.0
O=[N+]([O-])c1nc(O)cs1 + ClCl (chlorine) → O=[N+]([O-])c1nc(O)c(Cl)s1 + Cl (hydrogen chloride): -22.9
O=[N+]([O-])c1nc(O)cs1 + O[N+](=O)[O-] (nitric acid) → O=[N+]([O-])c1nc(O)c([N+](=O)[O-])s1 + O (water): -24.6
C=COCC=CCC + C (methane) → C=COCC=CC + CC (ethane): 2.4
C=COCC=CCC + C=CC=C (1,3-butadiene) → C=COCC1CC=CCC1CC: -39.6
C=COCC=CCC + Cl (hydrogen chloride) → CCC=CCOC(C)Cl: -18.2
C=COCC=CCC + C=CC=C (1,3-butadiene) → CCC=CCOC1CC=CCC1: -37.1
C=COCC=CCC + Cl (hydrogen chloride) → C=COCCC(Cl)CC: -16.9
C=COCC=CCC + [H][H] (hydrogen) → C=COCCCCC: -28.9
C=COCC=CCC + Br (hydrogen bromide) → CCC=CCOCCBr: -12.5
C=COCC=CCC + O (water) → CCC=CCOCCO: -5.7
CC(CO)CCC=O + C#N (hydrogen cyanide) → CC(CO)CCC(O)C#N: -12.6
CC(CO)CCC=O + C (methane) → CC=O (acetaldehyde) + CCC(C)CO: 3.1
CC(CO)CCC=O + C (methane) → CC (ethane) + O=CCCCCO: 4.1
CC(CO)CCC=O + ClCl (chlorine) → O=CCCC(CO)CCl + Cl (hydrogen chloride): -29.4
CC(CO)CCC=O + CN (methylamine) → CN=CCCC(C)CO + O (water): -5.3
CC(CO)CCC=O → C=C(C)CCC=O + O (water): 6.3
CC(CO)CCC=O + OO (hydrogen peroxide) → CC(CO)CCC(=O)O + O (water): -90.4
CC(CO)CCC=O → CC(C=O)CCC=O + [H][H] (hydrogen): 15.9